Bonds broken and formed (calculated, gas phase, 298.15 K, bond dissociation enthalpies in kcal/mol, machine-learned potential, ±0.5 kcal/mol):

CC(CC=O)c1cccs1 + hydrogen peroxide (OO) -> CC(O)c1cccs1 + O=CCO: ΔH -51.1 kcal/mol
  broken: C-C in CC(CC=O)c1cccs1 66.9, O-O in hydrogen peroxide (OO) 50.1
  formed: C-O in CC(O)c1cccs1 79.8, C-O in O=CCO 88.3

CC(C[SiH3])CC=O + hydrogen sulfide (S) -> O=CS + CC(C)C[SiH3]: ΔH -0.9 kcal/mol
  broken: C-C in CC(C[SiH3])CC=O 84.0, S-H in hydrogen sulfide (S) 90.9
  formed: C-S in O=CS 73.9, C-H in CC(C)C[SiH3] 101.9

CC(Cl)CC=O + bromine (BrBr) -> CC(Cl)CBr + O=CBr: ΔH -9.4 kcal/mol
  broken: C-C in CC(Cl)CC=O 82.7, Br-Br in bromine (BrBr) 46.0
  formed: C-Br in CC(Cl)CBr 70.4, C-Br in O=CBr 67.7

CC(F)CC=O + methane (C) -> acetaldehyde (CC=O) + CC(C)F: ΔH 1.2 kcal/mol
  broken: C-C in CC(F)CC=O 84.1, C-H in methane (C) 104.7
  formed: C-C in acetaldehyde (CC=O) 84.4, C-H in CC(C)F 103.2

CC(N)CC=O + hydrogen sulfide (S) -> methanethiol (CS) + NCCC=O: ΔH 7.7 kcal/mol
  broken: C-C in CC(N)CC=O 83.2, S-H in hydrogen sulfide (S) 90.9
  formed: C-S in methanethiol (CS) 74.4, C-H in NCCC=O 92.0

CC(O)CC=O + hydrogen chloride (Cl) -> CC(O)(Cl)CC=O + hydrogen ([H][H]): ΔH 9.9 kcal/mol
  broken: C-H in CC(O)CC=O 93.8, Cl-H in hydrogen chloride (Cl) 103.0
  formed: C-Cl in CC(O)(Cl)CC=O 82.8, H-H in hydrogen ([H][H]) 104.1

CC(S)CC=O + hydrogen peroxide (OO) -> CC(O)S + O=CCO: ΔH -52.4 kcal/mol
  broken: C-C in CC(S)CC=O 77.1, O-O in hydrogen peroxide (OO) 50.1
  formed: C-O in CC(O)S 91.3, C-O in O=CCO 88.3

CCC(Br)CC=O + water (O) -> O=CCC(Br)CO + methane (C): ΔH 8.2 kcal/mol
  broken: C-C in CCC(Br)CC=O 89.6, O-H in water (O) 118.6
  formed: C-O in O=CCC(Br)CO 95.3, C-H in methane (C) 104.7

CCC(C)CC=O + chlorine (ClCl) -> CC(CCl)CC=O + chloromethane (CCl): ΔH -22.6 kcal/mol
  broken: C-C in CCC(C)CC=O 89.2, Cl-Cl in chlorine (ClCl) 57.8
  formed: C-Cl in CC(CCl)CC=O 86.0, C-Cl in chloromethane (CCl) 83.6